Conformers (computed, gas phase, atoms numbered as in the SMILES, hydrogens last, ±0.004 eV)

CC(=O)[C@@H]1CCCC[C@@H]2CCCC[C@H](N(B(O)O)[C@@H]3CC[C@@H]3N)[C@@H]21

conformer: shape | energy above the lowest (eV)
- 1: C1-C2-C4-C5 -4°; C13-C14-N15-B16 -33°; C14-N15-B16-O17 169°; N15-B16-O17-H47 173°; N15-B16-O18-H48 173° | 0.000
- 2: C1-C2-C4-C5 -171°; C13-C14-N15-B16 132°; C14-N15-B16-O17 -158°; N15-B16-O17-H47 7°; N15-B16-O18-H48 -177°; hydrogen bond N23-H···O3 2.07 Å | 0.016
- 3: C1-C2-C4-C5 -170°; C13-C14-N15-B16 -43°; C14-N15-B16-O17 178°; N15-B16-O17-H47 176°; N15-B16-O18-H48 -160° | 0.071

CC(=O)[C@@H]1CCCC[C@@H]2CCCC[C@H](N(B(O)O)[C@@H]3CC[C@H]3N)[C@H]21

- 1: C1-C2-C4-C5 -84°; C13-C14-N15-B16 124°; C14-N15-B16-O17 15°; N15-B16-O17-H47 -177°; N15-B16-O18-H48 8° | 0.000
- 2: C1-C2-C4-C5 25°; C13-C14-N15-B16 103°; C14-N15-B16-O17 19°; N15-B16-O17-H47 33°; N15-B16-O18-H48 -174°; hydrogen bond O17-H···O3 1.96 Å | 0.142
- 3: C1-C2-C4-C5 -131°; C13-C14-N15-B16 104°; C14-N15-B16-O17 -174°; N15-B16-O17-H47 -178°; N15-B16-O18-H48 176°; hydrogen bond N23-H···O17 2.17 Å | 0.249